## Computed enthalpies of homolysis (isolated molecules, 298.15 K, from a machine-learned potential, ±0.02 eV)

### CSCN=CCC(C)C

bond,radicals formed,enthalpy of homolysis (eV)
C-H,[CH2]C(C)CC=NCSC + [H],4.415
C-H,CSCN=[C]CC(C)C + [H],4.215
C-H,CSCN=CC[C](C)C + [H],4.205
C-H,[CH2]SCN=CCC(C)C + [H],4.100
C-C,[CH]=NCSC + [CH2]C(C)C,3.971
C-C,C[CH]CC=NCSC + [CH3],3.872
C-H,CSCN=C[CH]C(C)C + [H],3.799
C-H,CS[CH]N=CCC(C)C + [H],3.530
C-C,[CH2]C=NCSC + C[CH]C,3.339
C-S,[CH3] + CC(C)CC=NC[S],3.233
C-N,[CH2]SC + CC(C)CC=[N],2.925
C-S,C[S] + [CH2]N=CCC(C)C,2.701

### CSCN=CCCO

bond,radicals formed,enthalpy of homolysis (eV)
O-H,CSCN=CCC[O] + [H],4.706
C-H,CSCN=[C]CCO + [H],4.239
C-O,[CH2]CC=NCSC + [OH],4.214
C-H,[CH2]SCN=CCCO + [H],4.108
C-H,CSCN=CC[CH]O + [H],4.104
C-C,[CH]=NCSC + [CH2]CO,4.084
C-H,CSCN=C[CH]CO + [H],3.853
C-H,CS[CH]N=CCCO + [H],3.572
C-C,[CH2]C=NCSC + [CH2]O,3.392
C-S,[CH3] + OCCC=NC[S],3.230
C-N,[CH2]SC + [N]=CCCO,2.989
C-S,C[S] + [CH2]N=CCCO,2.681

### CSCN=CCCl

bond,radicals formed,enthalpy of homolysis (eV)
C-H,CSCN=[C]CCl + [H],4.326
C-H,[CH2]SCN=CCCl + [H],4.147
C-C,[CH]=NCSC + [CH2]Cl,3.862
C-H,CSCN=C[CH]Cl + [H],3.785
C-H,CS[CH]N=CCCl + [H],3.492
C-S,[CH3] + [S]CN=CCCl,3.275
C-Cl,[CH2]C=NCSC + [Cl],3.142
C-N,[CH2]SC + [N]=CCCl,3.024
C-S,C[S] + [CH2]N=CCCl,2.674